Calculated isomers (isolated molecules, 298.15 K)

C4H9BO4Si (±0.2 kcal/mol)

isomer                     enthalpy above the lowest of these (kcal/mol)
O=C(/C=C(\O)B(O)O)C[SiH3]  0.0
O=C(/C=C(/O)B(O)O)C[SiH3]  1.9

C4H9NO2S2 (±0.19 kcal/mol)

isomer                      enthalpy above the lowest of these (kcal/mol)
CS[C@@H]1C[N@@]1S(C)(=O)=O  0.0
CS[C@@H]1C[N@]1S(C)(=O)=O   2.6

C12H11NO2S (±0.7 kcal/mol)

isomer                             enthalpy above the lowest of these (kcal/mol)
COC(=O)c1ccc2ccc(SC)cc2n1          0.0
CS(=O)(=O)c1cncc(-c2ccccc2)c1      16.9
CSc1cc([N+](=O)[O-])cc2c(C)cccc12  60.1

C4H8N2O2 (±0.18 kcal/mol)

isomer          enthalpy above the lowest of these (kcal/mol)
CO/C=N/C(=O)CN  0.0
CO/C=N\C(=O)CN  5.2